Heats of reaction (computed, gas phase, 298.15 K, machine-learned potential, ±0.03 eV):

reaction	reaction enthalpy (eV)	ΔG (eV)
C=CCC(=S)OCc1ccco1 + water, O ⇌ CC(O)CC(=S)OCc1ccco1	-0.607	-0.083
C=CCC(=S)OCc1ccco1 + nitric acid, O[N+](=O)[O-] ⇌ C=CCC(=S)OCc1occc1[N+](=O)[O-] + water, O	-1.141	-1.068